# Computed electron affinities of radicals (gas phase, 298.15 K, machine-learned potential, ±2 kJ/mol)

| radical | anion | electron affinity (kJ/mol) |
| --- | --- | --- |
| [CH2]C(=O)Oc1cc(CN)n[nH]1 | [CH2-]C(=O)Oc1cc(CN)n[nH]1 | 254 |
| CC(=O)Oc1cc(C[NH])n[nH]1 | CC(=O)Oc1cc(C[NH-])n[nH]1 | 87 |
| CC(=O)OC1=CC(CN)=N[N]1 | CC(=O)Oc1cc(CN)n[n-]1 | 307 |
| O=C([CH]C(F)F)SCCCl | O=C([CH-]C(F)F)SCCCl | 301 |